Calculated conformers (gas phase, atoms numbered as in the SMILES, hydrogens last, from a machine-learned potential, ±0.1 kcal/mol)

**c1ccc([C@H]2CC[C@@H](C3CCC3)C2)cc1**

conformer: shape, energy above the lowest (kcal/mol)
1: C3-C4-C5-C6 -60°; C7-C8-C9-C10 -176°, 0.00
2: C3-C4-C5-C6 -60°; C7-C8-C9-C10 -72°, 0.01
3: C3-C4-C5-C6 123°; C7-C8-C9-C10 -59°, 0.41
4: C3-C4-C5-C6 -129°; C7-C8-C9-C10 -68°, 0.72
5: C3-C4-C5-C6 -57°; C7-C8-C9-C10 169°, 0.74

**COC/C(=N/CN)OC**

1: C1-O2-C3-C4 68°; O2-C3-C4-N5 -116°; C4-N5-C6-N7 176°; N5-C6-N7-H17 -59°; C3-C4-O8-C9 14°, 0.00
2: C1-O2-C3-C4 178°; O2-C3-C4-N5 -114°; C4-N5-C6-N7 -179°; N5-C6-N7-H17 -58°; C3-C4-O8-C9 5°, 1.21
3: C1-O2-C3-C4 179°; O2-C3-C4-N5 -119°; C4-N5-C6-N7 178°; N5-C6-N7-H17 56°; C3-C4-O8-C9 0°, 1.27

**COC/C(=N\CN)OC**

1: C1-O2-C3-C4 -179°; O2-C3-C4-N5 58°; C4-N5-C6-N7 -96°; N5-C6-N7-H17 61°; C3-C4-O8-C9 -179°, 0.00
2: C1-O2-C3-C4 -64°; O2-C3-C4-N5 -50°; C4-N5-C6-N7 -152°; N5-C6-N7-H17 61°; C3-C4-O8-C9 178°, 0.26
3: C1-O2-C3-C4 75°; O2-C3-C4-N5 -173°; C4-N5-C6-N7 -178°; N5-C6-N7-H17 -58°; C3-C4-O8-C9 178°, 2.06
4: C1-O2-C3-C4 -72°; O2-C3-C4-N5 165°; C4-N5-C6-N7 177°; N5-C6-N7-H17 -59°; C3-C4-O8-C9 -179°, 2.06
5: C1-O2-C3-C4 -66°; O2-C3-C4-N5 -71°; C4-N5-C6-N7 -83°; N5-C6-N7-H17 -175°; C3-C4-O8-C9 180°, 2.14